Bond strengths of CSC1CN(S)CCO1, calculated (isolated molecules, 298.15 K, ±2 kJ/mol)

bond	radicals formed	bond dissociation enthalpy (kJ/mol)
C-H	CSC1CN(S)C[CH]O1 + [H] (hydrogen atom)	408
C-H	[CH2]SC1CN(S)CCO1 + [H] (hydrogen atom)	397
C-H	CSC1CN(S)[CH]CO1 + [H] (hydrogen atom)	397
C-H	CSC1[CH]N(S)CCO1 + [H] (hydrogen atom)	396
C-H	CS[C]1CN(S)CCO1 + [H] (hydrogen atom)	387
C-S	[CH3] (methyl radical) + [S]C1CN(S)CCO1	310
C-S	C[S] + SN1C[CH]OCC1	298
S-H	CSC1CN([S])CCO1 + [H] (hydrogen atom)	296
N-S	CSC1C[N]CCO1 + [SH] (sulfanyl radical)	260